**Conformers, computed (isolated molecules, atoms numbered as in the SMILES, hydrogens last, from a machine-learned potential, ±0.1 kcal/mol)**

**O=C(O)[C@H](CBr)C(F)F**

conformer: shape | ΔE (kcal/mol)
1: O1-C2-O3-H10 -1°; O1-C2-C4-C5 117°; C2-C4-C5-Br6 -59°; C2-C4-C7-F8 -70° | 0.00
2: O1-C2-O3-H10 0°; O1-C2-C4-C5 15°; C2-C4-C5-Br6 74°; C2-C4-C7-F8 -176° | 0.59
3: O1-C2-O3-H10 1°; O1-C2-C4-C5 -121°; C2-C4-C5-Br6 59°; C2-C4-C7-F8 -57° | 1.26
4: O1-C2-O3-H10 -2°; O1-C2-C4-C5 -132°; C2-C4-C5-Br6 171°; C2-C4-C7-F8 70° | 2.16
5: O1-C2-O3-H10 1°; O1-C2-C4-C5 -5°; C2-C4-C5-Br6 148°; C2-C4-C7-F8 61° | 2.19

14
O=C(O)[C@H](CBr)C(F)F conformer 1, 0.00 kcal/mol
O -1.55 -1.42 -0.52
C -1.16 -0.59 0.25
O -1.96 0.02 1.16
C 0.25 -0.07 0.34
C 0.31 1.42 0.02
Br -0.37 1.80 -1.76
C 1.17 -0.90 -0.53
F 1.30 -2.13 0.02
F 2.40 -0.34 -0.55
H -2.84 -0.34 1.03
H 0.60 -0.18 1.37
H 1.34 1.77 0.03
H -0.30 1.99 0.70
H 0.82 -1.02 -1.55

14
O=C(O)[C@H](CBr)C(F)F conformer 2, 0.59 kcal/mol
O 0.42 1.95 -0.81
C 0.86 0.95 -0.32
O 2.11 0.84 0.17
C 0.10 -0.35 -0.12
C -1.18 -0.37 -0.93
Br -0.78 -0.64 -2.81
C -0.19 -0.52 1.36
F -0.79 -1.72 1.57
F -1.04 0.44 1.79
H 2.54 1.70 0.04
H 0.75 -1.17 -0.40
H -1.81 -1.20 -0.64
H -1.71 0.57 -0.86
H 0.71 -0.48 1.98

14
O=C(O)[C@H](CBr)C(F)F conformer 3, 1.26 kcal/mol
O -1.31 -1.50 1.41
C -0.99 -0.79 0.51
O -1.79 -0.50 -0.54
C 0.35 -0.09 0.37
C 0.20 1.42 0.28
Br -0.69 2.13 1.85
C 1.06 -0.59 -0.87
F 1.21 -1.94 -0.80
F 2.31 -0.05 -0.92
H -2.62 -0.97 -0.39
H 0.95 -0.37 1.24
H 1.17 1.90 0.24
H -0.41 1.71 -0.57
H 0.55 -0.35 -1.80

14
O=C(O)[C@H](CBr)C(F)F conformer 4, 2.16 kcal/mol
O -1.83 1.28 -1.09
C -1.25 0.59 -0.30
O -1.81 0.15 0.85
C 0.16 0.07 -0.48
C 0.24 -1.42 -0.20
Br 1.97 -2.14 -0.70
C 1.14 0.86 0.39
F 0.94 0.57 1.70
F 0.93 2.18 0.23
H -2.69 0.54 0.89
H 0.43 0.28 -1.51
H 0.10 -1.63 0.86
H -0.49 -1.96 -0.78
H 2.17 0.63 0.15

**O=C(O)[C@H](CBr)Oc1ccccc1**

1: O1-C2-O3-H14 -179°; O1-C2-C4-C5 -72°; C2-C4-C5-Br6 172°; C2-C4-O7-C8 -91°; C4-O7-C8-C9 -158° | 0.00
2: O1-C2-O3-H14 179°; O1-C2-C4-C5 -55°; C2-C4-C5-Br6 -64°; C2-C4-O7-C8 -165°; C4-O7-C8-C9 12° | 0.07
3: O1-C2-O3-H14 -1°; O1-C2-C4-C5 96°; C2-C4-C5-Br6 172°; C2-C4-O7-C8 -74°; C4-O7-C8-C9 3° | 0.09
4: O1-C2-O3-H14 -2°; O1-C2-C4-C5 66°; C2-C4-C5-Br6 64°; C2-C4-O7-C8 -72°; C4-O7-C8-C9 1° | 0.22
5: O1-C2-O3-H14 -2°; O1-C2-C4-C5 117°; C2-C4-C5-Br6 -56°; C2-C4-O7-C8 -74°; C4-O7-C8-C9 -178° | 0.46

**O=C(O)[C@H](CBr)[N+](=O)[O-]**

1: O1-C2-O3-H10 2°; O1-C2-C4-C5 -19°; C2-C4-C5-Br6 176°; C2-C4-N7-O8 68° | 0.00
2: O1-C2-O3-H10 2°; O1-C2-C4-C5 42°; C2-C4-C5-Br6 68°; C2-C4-N7-O8 -25° | 0.53
3: O1-C2-O3-H10 0°; O1-C2-C4-C5 117°; C2-C4-C5-Br6 175°; C2-C4-N7-O8 -92° | 0.63
4: O1-C2-O3-H10 179°; O1-C2-C4-C5 -61°; C2-C4-C5-Br6 -67°; C2-C4-N7-O8 10°; hydrogen bond O3-H···O8 1.73 Å | 1.39
5: O1-C2-O3-H10 5°; O1-C2-C4-C5 -2°; C2-C4-C5-Br6 -71°; C2-C4-N7-O8 21° | 2.47

13
O=C(O)[C@H](CBr)[N+](=O)[O-] conformer 1, 0.00 kcal/mol
O 1.50 -1.48 0.60
C 0.86 -0.97 -0.28
O 0.72 -1.46 -1.51
C 0.15 0.37 -0.13
C -0.03 0.72 1.33
Br -0.82 2.47 1.51
N -1.18 0.28 -0.82
O -2.01 -0.45 -0.30
O -1.34 0.93 -1.84
H 1.19 -2.31 -1.53
H 0.71 1.14 -0.67
H -0.69 0.01 1.81
H 0.94 0.74 1.82

13
O=C(O)[C@H](CBr)[N+](=O)[O-] conformer 2, 0.53 kcal/mol
O 0.58 -0.05 1.92
C 0.85 0.33 0.82
O 1.92 1.07 0.51
C -0.01 0.05 -0.41
C -1.48 0.21 -0.10
Br -1.83 2.08 0.23
N 0.28 -1.37 -0.84
O 1.37 -1.83 -0.54
O -0.58 -1.93 -1.50
H 2.43 1.19 1.32
H 0.30 0.67 -1.25
H -2.09 -0.09 -0.94
H -1.75 -0.33 0.80

13
O=C(O)[C@H](CBr)[N+](=O)[O-] conformer 3, 0.63 kcal/mol
O -0.81 1.00 -1.81
C -0.60 1.00 -0.64
O -0.60 2.09 0.15
C -0.29 -0.23 0.21
C 1.09 -0.15 0.82
Br 1.40 -1.63 2.02
N -0.42 -1.43 -0.69
O -1.51 -1.96 -0.72
O 0.56 -1.76 -1.33
H -0.81 2.84 -0.42
H -1.05 -0.35 0.97
H 1.17 0.76 1.41
H 1.86 -0.19 0.06

13
O=C(O)[C@H](CBr)[N+](=O)[O-] conformer 4, 1.39 kcal/mol
O -0.42 1.15 -2.03
C -0.36 1.15 -0.84
O -0.96 2.04 -0.08
C 0.47 0.02 -0.19
C -0.11 -1.33 -0.55
Br -1.85 -1.59 0.25
N 0.69 0.05 1.30
O 0.08 0.86 2.00
O 1.49 -0.75 1.72
H -0.79 1.83 0.86
H 1.47 0.09 -0.61
H 0.53 -2.13 -0.19
H -0.24 -1.38 -1.63

**O=C(O)[C@H](CC(F)(F)F)C(F)F**

1: O1-C2-O3-H13 -1°; O1-C2-C4-C5 55°; C2-C4-C5-C6 73°; C4-C5-C6-F7 -179°; C2-C4-C10-F11 -179° | 0.00
2: O1-C2-O3-H13 -1°; O1-C2-C4-C5 117°; C2-C4-C5-C6 -59°; C4-C5-C6-F7 -180°; C2-C4-C10-F11 174° | 1.18
3: O1-C2-O3-H13 0°; O1-C2-C4-C5 -120°; C2-C4-C5-C6 65°; C4-C5-C6-F7 176°; C2-C4-C10-F11 -174° | 1.21
4: O1-C2-O3-H13 1°; O1-C2-C4-C5 36°; C2-C4-C5-C6 81°; C4-C5-C6-F7 -176°; C2-C4-C10-F11 -53° | 1.60
5: O1-C2-O3-H13 2°; O1-C2-C4-C5 9°; C2-C4-C5-C6 152°; C4-C5-C6-F7 -59°; C2-C4-C10-F11 -70° | 1.94

17
O=C(O)[C@H](CC(F)(F)F)C(F)F conformer 1, 0.00 kcal/mol
O 1.22 1.65 0.85
C 0.40 0.83 1.14
O 0.16 0.42 2.39
C -0.51 0.17 0.12
C 0.30 -0.49 -0.99
C 1.00 -1.74 -0.53
F 1.72 -2.28 -1.51
F 1.83 -1.51 0.50
F 0.12 -2.67 -0.12
C -1.38 1.26 -0.47
F -2.24 0.72 -1.37
F -2.13 1.82 0.51
H 0.77 0.90 2.96
H -1.17 -0.55 0.61
H 1.07 0.20 -1.35
H -0.35 -0.77 -1.81
H -0.81 2.04 -0.96

17
O=C(O)[C@H](CC(F)(F)F)C(F)F conformer 2, 1.18 kcal/mol
O 1.60 -1.63 -0.51
C 0.97 -0.73 -0.98
O 1.43 0.07 -1.96
C -0.43 -0.32 -0.56
C -0.49 1.09 0.02
C 0.36 1.31 1.25
F 0.23 2.57 1.69
F 1.66 1.11 1.00
F 0.02 0.50 2.26
C -1.03 -1.40 0.32
F -2.23 -0.97 0.80
F -1.27 -2.50 -0.44
H 2.33 -0.22 -2.16
H -1.04 -0.31 -1.47
H -0.17 1.80 -0.73
H -1.52 1.32 0.30
H -0.40 -1.69 1.16

17
O=C(O)[C@H](CC(F)(F)F)C(F)F conformer 3, 1.21 kcal/mol
O 1.50 1.35 1.49
C 0.46 1.05 0.97
O -0.54 1.92 0.72
C 0.08 -0.35 0.53
C -0.22 -0.44 -0.97
C 0.98 -0.15 -1.83
F 0.69 -0.32 -3.12
F 2.00 -0.96 -1.54
F 1.41 1.11 -1.68
C -1.14 -0.80 1.31
F -1.41 -2.10 1.02
F -0.88 -0.73 2.63
H -0.23 2.79 1.03
H 0.90 -1.01 0.80
H -0.55 -1.45 -1.21
H -1.00 0.26 -1.25
H -2.03 -0.21 1.10

17
O=C(O)[C@H](CC(F)(F)F)C(F)F conformer 4, 1.60 kcal/mol
O 1.10 0.95 1.68
C 0.24 1.19 0.87
O -0.59 2.24 0.95
C -0.04 0.35 -0.36
C 0.17 -1.13 -0.07
C -1.02 -1.74 0.62
F -0.79 -3.02 0.95
F -2.11 -1.72 -0.16
F -1.33 -1.09 1.75
C 0.87 0.77 -1.50
F 0.77 2.11 -1.71
F 2.16 0.50 -1.20
H -0.33 2.74 1.74
H -1.06 0.54 -0.69
H 0.31 -1.69 -1.00
H 1.05 -1.27 0.56
H 0.62 0.26 -2.43

**O=C(O)[C@H](CC(F)F)OC(F)(F)F**

1: O1-C2-O3-H14 0°; O1-C2-C4-C5 102°; C2-C4-C5-C6 176°; C4-C5-C6-F7 -179°; C2-C4-O9-C10 -91° | 0.00
2: O1-C2-O3-H14 2°; O1-C2-C4-C5 -68°; C2-C4-C5-C6 -67°; C4-C5-C6-F7 68°; C2-C4-O9-C10 -94° | 0.87
3: O1-C2-O3-H14 -2°; O1-C2-C4-C5 -78°; C2-C4-C5-C6 68°; C4-C5-C6-F7 63°; C2-C4-O9-C10 -89° | 1.17
4: O1-C2-O3-H14 0°; O1-C2-C4-C5 96°; C2-C4-C5-C6 71°; C4-C5-C6-F7 177°; C2-C4-O9-C10 -90° | 1.73
5: O1-C2-O3-H14 -1°; O1-C2-C4-C5 -71°; C2-C4-C5-C6 161°; C4-C5-C6-F7 -55°; C2-C4-O9-C10 -93° | 2.00

18
O=C(O)[C@H](CC(F)F)OC(F)(F)F conformer 1, 0.00 kcal/mol
O -1.35 -2.24 -0.51
C -1.39 -1.19 0.06
O -2.47 -0.71 0.70
C -0.26 -0.18 0.14
C -0.50 0.95 -0.84
C 0.55 2.03 -0.72
F 0.26 3.02 -1.60
F 0.51 2.56 0.53
O 0.97 -0.80 -0.24
C 1.67 -1.34 0.77
F 2.68 -2.02 0.26
F 2.17 -0.40 1.59
F 0.94 -2.16 1.53
H -3.18 -1.36 0.59
H -0.19 0.21 1.16
H -0.49 0.56 -1.86
H -1.47 1.40 -0.64
H 1.56 1.68 -0.91

18
O=C(O)[C@H](CC(F)F)OC(F)(F)F conformer 2, 0.87 kcal/mol
O -0.07 1.29 2.23
C 0.03 1.18 1.04
O 0.61 2.08 0.24
C -0.50 -0.04 0.31
C 0.30 -1.29 0.66
C 1.72 -1.25 0.14
F 2.42 -0.30 0.80
F 2.31 -2.45 0.40
O -0.48 0.10 -1.11
C -1.62 0.56 -1.65
F -1.42 0.76 -2.94
F -2.62 -0.32 -1.51
F -2.03 1.70 -1.10
H 0.94 2.79 0.81
H -1.52 -0.18 0.66
H -0.20 -2.15 0.22
H 0.33 -1.41 1.74
H 1.80 -1.05 -0.93

18
O=C(O)[C@H](CC(F)F)OC(F)(F)F conformer 3, 1.17 kcal/mol
O -1.91 0.15 1.28
C -1.03 -0.55 0.87
O -1.03 -1.89 0.92
C 0.17 0.03 0.14
C -0.20 0.37 -1.30
C -1.17 1.52 -1.40
F -0.60 2.64 -0.90
F -1.44 1.75 -2.71
O 1.26 -0.90 0.06
C 2.11 -0.86 1.10
F 2.81 0.28 1.13
F 1.48 -0.96 2.27
F 2.95 -1.87 0.98
H -1.84 -2.14 1.37
H 0.48 0.93 0.67
H -0.63 -0.51 -1.79
H 0.70 0.66 -1.83
H -2.12 1.37 -0.87

18
O=C(O)[C@H](CC(F)F)OC(F)(F)F conformer 4, 1.73 kcal/mol
O -1.70 -0.06 1.75
C -0.79 -0.54 1.13
O -0.11 -1.64 1.52
C -0.21 0.02 -0.16
C 1.03 0.87 0.11
C 2.23 0.07 0.55
F 3.28 0.92 0.68
F 2.55 -0.83 -0.41
O -1.16 0.88 -0.77
C -2.00 0.29 -1.63
F -2.91 1.17 -2.00
F -1.36 -0.14 -2.73
F -2.61 -0.78 -1.10
H -0.50 -1.93 2.35
H 0.04 -0.81 -0.82
H 1.29 1.37 -0.82
H 0.80 1.63 0.85
H 2.11 -0.47 1.49

**O=C(O)[C@H](CC(F)F)c1ccc(C(F)(F)F)cc1**

1: O1-C2-O3-H19 1°; O1-C2-C4-C5 18°; C2-C4-C5-C6 65°; C4-C5-C6-F7 57°; C2-C4-C9-C10 -123° | 0.00
2: O1-C2-O3-H19 2°; O1-C2-C4-C5 29°; C2-C4-C5-C6 179°; C4-C5-C6-F7 -59°; C2-C4-C9-C10 -124° | 0.08
3: O1-C2-O3-H19 1°; O1-C2-C4-C5 28°; C2-C4-C5-C6 180°; C4-C5-C6-F7 -59°; C2-C4-C9-C10 -124° | 0.08
4: O1-C2-O3-H19 0°; O1-C2-C4-C5 39°; C2-C4-C5-C6 78°; C4-C5-C6-F7 66°; C2-C4-C9-C10 -124° | 0.63
5: O1-C2-O3-H19 2°; O1-C2-C4-C5 23°; C2-C4-C5-C6 165°; C4-C5-C6-F7 62°; C2-C4-C9-C10 -122° | 1.40